Distorted molecules: computed positions (Å) and forces (eV/Å, ±0.009); atoms in the order of the SMILES, hydrogens last

**CC[C@@H]1CC(=O)OC1=O**

Energy above the relaxed shape: 2.712 eV

atom	x (Å)	y (Å)	z (Å)	Fx (eV/Å)	Fy (eV/Å)	Fz (eV/Å)
C1	-1.328	-0.963	-1.557	3.959	-2.769	4.884
C2	-0.001	-0.014	-1.274	-4.456	-0.493	-0.280
C3	0.453	-0.165	0.131	1.882	-1.827	1.132
C4	-0.395	0.245	1.301	-4.715	0.608	-4.332
C5	0.353	0.997	2.233	3.184	1.857	3.498
O6	0.127	1.305	3.368	-0.087	-0.202	-1.336
O7	1.704	1.313	1.663	-3.973	-1.580	-0.991
C8	1.580	0.729	0.403	9.069	1.655	-2.874
O9	2.620	0.888	-0.359	-4.961	-0.678	2.739
H10	-2.146	-0.832	-0.721	1.516	-0.186	-2.045
H11	-0.802	-2.156	-1.414	-1.942	3.250	-0.351
H12	-1.590	-0.894	-2.542	-1.239	0.316	-2.271
H13	0.754	-0.174	-1.993	0.889	-0.488	-0.536
H14	-0.404	0.984	-1.459	0.360	0.308	0.267
H15	0.887	-1.278	0.300	-0.934	2.381	-0.326
H16	-0.927	-0.575	1.645	-0.738	-1.383	1.562
H17	-1.327	0.871	0.836	2.187	-0.767	1.261

**N#CC[C@@H]1CC[C@H]1c1cccs1**

Energy above the relaxed shape: 0.161 eV

atom	x (Å)	y (Å)	z (Å)	Fx (eV/Å)	Fy (eV/Å)	Fz (eV/Å)
N1	-1.432	0.990	-3.412	0.033	0.001	0.020
C2	-0.430	0.953	-2.834	-0.042	-0.002	-0.035
C3	0.816	0.867	-2.073	0.006	0.010	0.009
C4	0.814	-0.316	-1.115	-0.072	-0.027	-0.058
C5	0.502	-1.740	-1.617	-1.571	0.055	-1.737
C6	-0.193	-1.998	-0.262	-0.092	0.014	-0.095
C7	-0.358	-0.466	-0.113	-0.017	0.019	0.024
C8	-0.286	0.200	1.212	0.017	-0.011	-0.016
C9	-1.162	1.107	1.745	-0.026	0.003	-0.008
C10	-0.778	1.567	3.035	0.007	0.021	0.030
C11	0.390	1.004	3.461	-0.001	-0.011	-0.019
S12	1.021	-0.088	2.301	-0.002	0.002	0.005
H13	1.644	0.791	-2.778	0.005	-0.003	-0.008
H14	0.942	1.797	-1.518	0.002	0.018	0.009
H15	1.756	-0.315	-0.563	0.001	-0.014	-0.020
H16	-0.298	-1.711	-2.511	1.764	-0.059	1.958
H17	1.339	-2.374	-1.898	-0.072	0.008	-0.072
H18	0.507	-2.386	0.477	0.032	-0.008	0.001
H19	-1.099	-2.598	-0.252	0.009	0.000	0.012
H20	-1.284	-0.158	-0.604	0.003	-0.003	-0.005
H21	-2.053	1.427	1.226	0.012	-0.004	0.002
H22	-1.340	2.281	3.618	0.006	-0.009	-0.013
H23	0.910	1.166	4.389	0.001	0.000	0.013

**CP(C)CC(=O)OCF**

Energy above the relaxed shape: 0.528 eV

atom	x (Å)	y (Å)	z (Å)	Fx (eV/Å)	Fy (eV/Å)	Fz (eV/Å)
C1	-1.224	-1.152	-1.723	-2.305	-2.495	0.257
P2	-1.813	0.230	-0.674	-0.159	-0.119	0.037
C3	-1.574	-0.520	0.984	0.015	-0.016	0.007
C4	-0.349	1.383	-0.769	0.057	0.002	-0.050
C5	0.935	0.753	-0.359	0.033	-0.012	-0.004
O6	1.644	0.071	-1.048	-0.029	0.012	0.020
O7	1.209	1.012	0.960	0.003	0.003	-0.015
C8	2.327	0.355	1.479	-0.021	-0.003	0.004
F9	1.969	-0.910	1.861	0.003	-0.001	0.002
H10	-2.096	-2.122	-1.632	2.644	2.929	-0.286
H11	-1.183	-0.833	-2.764	-0.131	-0.145	0.002
H12	-0.242	-1.521	-1.427	-0.100	-0.165	0.021
H13	-0.607	-1.010	1.103	-0.015	0.007	-0.004
H14	-1.680	0.243	1.753	0.006	0.009	0.004
H15	-2.361	-1.258	1.131	0.000	0.009	-0.013
H16	-0.270	1.695	-1.809	0.001	-0.005	0.025
H17	-0.569	2.246	-0.145	-0.015	-0.013	0.000
H18	2.626	0.907	2.363	0.004	0.000	-0.004
H19	3.111	0.272	0.733	0.005	0.002	-0.005

**O=C(CO)CCC(=O)c1ccc([N+](=O)[O-])cc1**

Energy above the relaxed shape: 0.490 eV

atom	x (Å)	y (Å)	z (Å)	Fx (eV/Å)	Fy (eV/Å)	Fz (eV/Å)
O1	2.181	2.328	-0.625	-0.771	0.488	-0.052
C2	2.875	1.349	-0.568	1.196	-0.426	-0.167
C3	4.201	1.437	0.178	-0.253	-0.775	0.296
O4	4.453	2.702	0.686	-0.981	0.920	-0.282
C5	2.555	0.046	-1.307	1.764	-0.414	2.294
C6	1.118	-0.199	-1.320	-2.206	1.277	-0.691
C7	0.571	-0.382	0.052	-1.058	-0.136	2.222
O8	1.302	-0.389	1.039	-0.575	0.015	-1.009
C9	-0.968	-0.551	0.282	1.725	-0.232	-1.086
C10	-1.845	-0.577	-0.795	1.319	0.707	-1.524
C11	-3.183	-0.735	-0.585	-1.138	-0.207	-0.632
C12	-3.645	-0.921	0.700	-0.739	-0.070	-0.735
N13	-5.090	-1.082	0.892	0.351	-0.169	3.065
O14	-5.492	-1.232	2.075	0.606	0.174	-1.607
O15	-5.795	-1.049	-0.068	-1.032	0.009	-1.367
C16	-2.796	-0.965	1.756	-0.606	-0.021	2.871
C17	-1.460	-0.782	1.550	1.760	0.162	0.649
H18	4.141	0.713	1.014	0.130	0.037	-0.469
H19	5.001	1.146	-0.510	-0.029	-0.188	0.071
H20	3.641	3.223	0.474	0.788	-0.380	0.233
H21	2.969	0.125	-2.278	0.420	0.042	-1.055
H22	3.086	-0.786	-0.750	-0.457	0.875	-0.735
H23	0.571	0.670	-1.787	0.511	-0.626	0.513
H24	0.815	-1.026	-1.923	-0.030	-0.802	-0.445
H25	-1.456	-0.400	-1.832	-0.538	-0.268	1.141
H26	-3.897	-0.737	-1.397	0.103	0.037	0.024
H27	-3.175	-1.068	2.801	0.230	-0.074	-1.221
H28	-0.732	-0.809	2.371	-0.491	0.044	-0.301

**C=C[C@@H]1C(=O)NC(=O)[C@@H]1F**

Energy above the relaxed shape: 1.201 eV

atom	x (Å)	y (Å)	z (Å)	Fx (eV/Å)	Fy (eV/Å)	Fz (eV/Å)
C1	-0.782	0.535	2.505	-0.195	-1.356	-0.849
C2	-0.548	-0.282	1.437	-0.584	0.614	1.817
C3	-0.008	0.301	0.198	0.867	-1.458	-1.191
C4	-0.892	0.183	-0.975	-7.570	-0.577	-3.843
O5	-2.193	0.312	-1.081	5.524	-0.141	1.366
N6	-0.214	-0.177	-2.153	4.400	0.375	8.127
C7	1.190	-0.336	-1.822	-2.804	-0.506	-3.204
O8	2.014	-0.473	-2.674	1.028	-0.022	0.119
C9	1.292	-0.373	-0.368	0.871	1.220	2.997
F10	1.334	-1.672	0.112	0.219	0.302	-0.535
H11	-0.620	1.614	2.511	0.096	-0.441	-0.163
H12	-1.237	0.085	3.382	0.139	0.242	0.028
H13	-0.795	-1.363	1.478	0.274	0.976	-0.059
H14	0.094	1.344	0.311	0.596	1.332	0.327
H15	-0.539	-0.163	-3.011	-2.165	0.157	-4.921
H16	2.218	0.179	-0.065	-0.695	-0.715	-0.016

**CCC(=O)/C=C/[C@@H](O)C=O**

Energy above the relaxed shape: 0.329 eV

atom	x (Å)	y (Å)	z (Å)	Fx (eV/Å)	Fy (eV/Å)	Fz (eV/Å)
C1	1.043	1.037	-3.409	1.423	0.584	0.347
C2	0.675	0.040	-2.351	-1.100	-1.528	-0.170
C3	0.106	0.649	-1.106	1.487	-0.322	0.988
O4	0.131	1.836	-0.923	-0.456	1.475	-0.225
C5	-0.239	-0.245	0.035	0.081	-1.061	-1.793
C6	-0.696	0.238	1.162	-0.280	-1.592	1.443
C7	-1.131	-0.634	2.321	-1.051	0.683	-0.233
O8	-1.133	-1.979	2.008	0.876	-0.651	0.855
C9	-0.322	-0.334	3.562	0.744	-1.233	-0.932
O10	0.300	-1.207	4.127	-0.391	0.178	0.057
H11	1.452	0.548	-4.287	-0.176	-0.142	-0.153
H12	0.209	1.661	-3.685	-0.190	0.219	-0.086
H13	1.874	1.685	-3.024	-0.898	-0.358	-0.304
H14	-0.136	-0.670	-2.684	0.838	0.413	-0.039
H15	1.540	-0.601	-2.077	-0.507	0.307	0.001
H16	-0.145	-1.311	-0.140	-0.094	0.000	0.228
H17	-0.788	1.258	1.303	-0.179	1.998	0.118
H18	-2.173	-0.334	2.575	0.310	0.101	-0.105
H19	-0.557	-2.359	2.708	-0.394	-0.151	-0.589
H20	-0.227	0.697	3.811	-0.045	1.080	0.592

**COC[C@@H](C)OC(=O)CB(O)O**

Energy above the relaxed shape: 1.006 eV

atom	x (Å)	y (Å)	z (Å)	Fx (eV/Å)	Fy (eV/Å)	Fz (eV/Å)
C1	-0.365	2.755	0.266	1.617	-0.206	-1.108
O2	-0.799	1.431	0.123	-0.079	-0.644	1.913
C3	-0.648	0.763	1.410	1.160	-1.722	-1.201
C4	-1.049	-0.719	1.211	-1.310	1.029	0.887
C5	-2.497	-0.848	0.780	-1.602	1.031	3.496
O6	-0.399	-1.249	0.131	2.043	-0.598	-1.574
C7	0.915	-1.520	0.307	0.536	-1.533	-3.306
O8	1.520	-1.517	1.315	0.384	0.644	2.973
C9	1.621	-1.879	-0.972	-1.155	2.338	-1.995
B10	1.807	-0.470	-1.930	1.980	-3.556	0.715
O11	2.850	-0.591	-2.850	-1.339	0.514	0.636
O12	1.133	0.636	-1.760	0.460	1.555	-1.352
H13	0.705	2.825	0.502	-0.148	-0.253	0.241
H14	-0.905	3.339	0.945	-1.045	0.546	1.303
H15	-0.456	3.207	-0.688	-0.235	0.446	-1.003
H16	0.441	0.740	1.705	-1.073	0.502	-0.131
H17	-1.291	1.135	2.185	-0.167	0.768	0.266
H18	-0.754	-1.293	2.107	-0.493	0.344	-0.130
H19	-3.182	-0.459	1.645	1.140	-0.524	-1.355
H20	-2.798	-1.872	0.674	0.062	-0.439	-0.507
H21	-2.722	-0.216	-0.053	0.073	0.017	-0.676
H22	2.631	-2.211	-0.802	-0.007	-0.481	0.194
H23	1.027	-2.517	-1.659	0.407	0.014	0.668
H24	2.817	0.202	-3.390	0.338	0.068	-0.223
H25	0.402	0.588	-1.182	-1.543	0.138	1.273

**OCC/C=C/C=C/C=C\S**

Energy above the relaxed shape: 1.231 eV

atom	x (Å)	y (Å)	z (Å)	Fx (eV/Å)	Fy (eV/Å)	Fz (eV/Å)
O1	-3.645	-1.556	-1.624	-2.293	-2.694	0.562
C2	-2.458	-1.603	-2.360	1.197	-2.174	-1.410
C3	-1.653	-0.327	-2.230	-4.096	1.020	-0.751
C4	-1.305	-0.033	-0.876	2.629	0.783	2.058
C5	-0.002	0.228	-0.487	-2.899	-0.369	1.488
C6	0.278	0.462	0.927	2.561	0.977	-1.462
C7	1.543	0.796	1.334	1.740	-1.809	-1.552
C8	1.994	0.901	2.701	-3.061	1.405	-0.039
C9	3.164	1.355	3.150	1.177	-0.430	1.779
S10	4.755	1.375	2.349	-1.428	0.153	-1.309
H11	-4.145	-2.502	-1.613	2.164	3.479	-0.242
H12	-1.792	-2.433	-1.986	-0.643	0.510	-0.370
H13	-2.670	-1.813	-3.458	0.251	0.268	1.130
H14	-0.848	-0.294	-2.869	1.946	-0.390	-1.396
H15	-2.347	0.472	-2.637	0.566	-0.492	0.492
H16	-2.086	-0.034	-0.112	0.230	-0.006	-0.258
H17	0.831	0.232	-1.143	0.464	-0.035	-0.734
H18	-0.505	0.552	1.610	-1.301	-0.235	1.012
H19	2.404	0.718	0.560	-1.692	0.276	1.028
H20	1.082	0.946	3.375	1.483	-0.167	-0.270
H21	3.222	1.549	4.254	0.263	-0.164	-1.242
H22	4.239	1.290	1.037	0.742	0.095	1.484